Reaction enthalpies from bond strengths (computed, isolated molecules, 298.15 K, bond dissociation enthalpies in kJ/mol, ±2 kJ/mol)

FCCPc1ccco1 + C -> CCF + CPc1ccco1: ΔH 4.7 kJ/mol
  broken: C-C in FCCPc1ccco1 368.3, C-H in C 438.0
  formed: C-C in CCF 388.2, C-H in CPc1ccco1 413.4

CC(CC#N)[N+](=O)[O-] + C -> CC + N#CCC[N+](=O)[O-]: ΔH 30.5 kJ/mol
  broken: C-C in CC(CC#N)[N+](=O)[O-] 377.8, C-H in C 438.0
  formed: C-C in CC 376.5, C-H in N#CCC[N+](=O)[O-] 408.8